Bond dissociation enthalpies of COc1ccc(-c2cccc(S(C)(=O)=O)c2)cc1 (calculated, gas phase, 298.15 K, ±3 kJ/mol)

bond: radicals formed; bond dissociation enthalpy (kJ/mol)
C-O: [CH3] + CS(=O)(=O)c1cccc(-c2ccc([O])cc2)c1; 268.8
C-S: COc1ccc(-c2cccc([S](=O)=O)c2)cc1 + [CH3]; 300.2
C-S: COc1ccc(-c2c[c]ccc2)cc1 + C[S](=O)=O; 349.0
C-H: [CH2]Oc1ccc(-c2cccc(S(C)(=O)=O)c2)cc1 + [H]; 409.1
C-O: C[O] + CS(=O)(=O)c1cccc(-c2cc[c]cc2)c1; 428.4
C-H: [CH2]S(=O)(=O)c1cccc(-c2ccc(OC)cc2)c1 + [H]; 436.3
C-H: COc1c[c]c(-c2cccc(S(C)(=O)=O)c2)cc1 + [H]; 469.9
C-H: COc1ccc(-c2[c]ccc(S(C)(=O)=O)c2)cc1 + [H]; 471.5
C-H: COc1[c]cc(-c2cccc(S(C)(=O)=O)c2)cc1 + [H]; 471.6
C-H: COc1ccc(-c2c[c]cc(S(C)(=O)=O)c2)cc1 + [H]; 472.9
C-H: COc1ccc(-c2[c]c(S(C)(=O)=O)ccc2)cc1 + [H]; 477.0
C-H: COc1ccc(-c2cc[c]c(S(C)(=O)=O)c2)cc1 + [H]; 480.4
C-C: COc1cc[c]cc1 + CS(=O)(=O)c1c[c]ccc1; 502.3